# Computed conformers (isolated molecules, atoms numbered as in the SMILES, hydrogens last, ±0.4 kJ/mol)

## CC(=O)[C@H]1CC[C@@H](F)C1

{"conformer": "1", "shape": "C1-C2-C4-C5 57°", "relative_energy_kj_per_mol": 0.0}
{"conformer": "2", "shape": "C1-C2-C4-C5 -76°", "relative_energy_kj_per_mol": 0.9}
{"conformer": "3", "shape": "C1-C2-C4-C5 84°", "relative_energy_kj_per_mol": 4.3}
{"conformer": "4", "shape": "C1-C2-C4-C5 -49°", "relative_energy_kj_per_mol": 11.5}

## CC(=O)[C@H]1CC[C@H](N)C1

{"conformer": "1", "shape": "C1-C2-C4-C5 83°; C6-C7-N8-H19 -175°", "relative_energy_kj_per_mol": 0.0}
{"conformer": "2", "shape": "C1-C2-C4-C5 76°; C6-C7-N8-H19 66°", "relative_energy_kj_per_mol": 3.5}
{"conformer": "3", "shape": "C1-C2-C4-C5 158°; C6-C7-N8-H19 179°", "relative_energy_kj_per_mol": 4.6}
{"conformer": "4", "shape": "C1-C2-C4-C5 158°; C6-C7-N8-H19 177°", "relative_energy_kj_per_mol": 5.8}
{"conformer": "5", "shape": "C1-C2-C4-C5 169°; C6-C7-N8-H19 61°", "relative_energy_kj_per_mol": 6.4}

## CC(=O)[C@H]1CC[C@@H](N)C1

{"conformer": "1", "shape": "C1-C2-C4-C5 49°; C6-C7-N8-H19 164°", "relative_energy_kj_per_mol": 0.0}
{"conformer": "2", "shape": "C1-C2-C4-C5 85°; C6-C7-N8-H19 -164°", "relative_energy_kj_per_mol": 1.8}
{"conformer": "3", "shape": "C1-C2-C4-C5 85°; C6-C7-N8-H19 -60°", "relative_energy_kj_per_mol": 2.0}
{"conformer": "4", "shape": "C1-C2-C4-C5 169°; C6-C7-N8-H19 -65°", "relative_energy_kj_per_mol": 2.3}
{"conformer": "5", "shape": "C1-C2-C4-C5 -162°; C6-C7-N8-H19 -56°", "relative_energy_kj_per_mol": 3.4}

## CC(=O)N[C@H]1CC[C@H](C(F)(F)F)C1

{"conformer": "1", "shape": "C1-C2-N4-C5 177°; C2-N4-C5-C6 -64°; C7-C8-C9-F10 62°", "relative_energy_kj_per_mol": 0.0}
{"conformer": "2", "shape": "C1-C2-N4-C5 -175°; C2-N4-C5-C6 171°; C7-C8-C9-F10 64°", "relative_energy_kj_per_mol": 0.4}
{"conformer": "3", "shape": "C1-C2-N4-C5 -175°; C2-N4-C5-C6 172°; C7-C8-C9-F10 -176°", "relative_energy_kj_per_mol": 0.4}
{"conformer": "4", "shape": "C1-C2-N4-C5 -178°; C2-N4-C5-C6 79°; C7-C8-C9-F10 -63°", "relative_energy_kj_per_mol": 1.3}
{"conformer": "5", "shape": "C1-C2-N4-C5 178°; C2-N4-C5-C6 -56°; C7-C8-C9-F10 -180°", "relative_energy_kj_per_mol": 1.5}

## CC(=O)N[C@H]1CC[C@@H](C(F)(F)F)C1

{"conformer": "1", "shape": "C1-C2-N4-C5 -179°; C2-N4-C5-C6 77°; C7-C8-C9-F10 -57°", "relative_energy_kj_per_mol": 0.0}
{"conformer": "2", "shape": "C1-C2-N4-C5 179°; C2-N4-C5-C6 79°; C7-C8-C9-F10 -57°", "relative_energy_kj_per_mol": 0.1}
{"conformer": "3", "shape": "C1-C2-N4-C5 179°; C2-N4-C5-C6 164°; C7-C8-C9-F10 176°", "relative_energy_kj_per_mol": 3.4}
{"conformer": "4", "shape": "C1-C2-N4-C5 -178°; C2-N4-C5-C6 93°; C7-C8-C9-F10 -65°", "relative_energy_kj_per_mol": 3.6}
{"conformer": "5", "shape": "C1-C2-N4-C5 172°; C2-N4-C5-C6 170°; C7-C8-C9-F10 -58°", "relative_energy_kj_per_mol": 4.6}

## CC(=O)N[C@H]1CC[C@H](F)C1

{"conformer": "1", "shape": "C1-C2-N4-C5 178°; C2-N4-C5-C6 -56°", "relative_energy_kj_per_mol": 0.0}
{"conformer": "2", "shape": "C1-C2-N4-C5 -176°; C2-N4-C5-C6 174°", "relative_energy_kj_per_mol": 4.3}
{"conformer": "3", "shape": "C1-C2-N4-C5 179°; C2-N4-C5-C6 74°", "relative_energy_kj_per_mol": 6.5}
{"conformer": "4", "shape": "C1-C2-N4-C5 178°; C2-N4-C5-C6 -64°", "relative_energy_kj_per_mol": 6.8}